**Binding of pairs of molecules (computed, gas phase, best geometry found, against the relaxed molecules far apart, ±0.004 eV)**

pair: interaction energy (eV), closest contact
- COC with c1ccc2ccccc2c1: -0.165, H···C 2.89 Å